**Proton affinities (calculated, gas phase, 298.15 K, ±1.9 kJ/mol)**

CSc1cc(C)no1:

ion formed: atom; proton affinity (kJ/mol)
- CSc1cc(C)[nH+]o1: N; 897.3
- C[SH+]c1cc(C)no1: S; 789.8

CSC1CN1C:

- CSC1C[NH+]1C: N; 938.6
- C[SH+]C1CN1C: S; 844.8

COCC(=O)NCCl:

- COCC(=[OH+])NCCl: O; 866.4

CC(=O)OC=S:

- CC(=O)OC=[SH+]: S; 820.6
- CC(=[OH+])OC=S: O; 791.9

CCCCN(C)C:

- CCCC[NH+](C)C: N; 968.0

C=Cc1cnccc1O:

- C=Cc1c[nH+]ccc1O: N; 955.5
- C=Cc1cnccc1[OH2+]: O; 728.5